Electron affinities of radicals (computed, gas phase, 298.15 K, machine-learned potential, ±1.9 kJ/mol)

| radical | anion | electron affinity (kJ/mol) |
| --- | --- | --- |
| [C]#CCC1=CCCC1 | [C-]#CCC1=CCCC1 | 283 |
| [C]#CCC1C=CCC1 | [C-]#CCC1C=CCC1 | 283 |